Conformers (calculated, gas phase, atoms numbered as in the SMILES, hydrogens last, ±0.4 kJ/mol)

O=C(CCO)CS[C@H]1[C@H](Br)[C@@H]2C[C@@H](OCc3ccco3)NCC[C@@H]21

conformer: shape, energy above the lowest (kJ/mol)
- 1: O1-C2-C3-C4 -4°; C2-C3-C4-O5 67°; C3-C4-O5-H29 -63°; O1-C2-C6-S7 -6°; C2-C6-S7-C8 -80°; hydrogen bond O5-H···O1 2.24 Å, 0.0
- 2: O1-C2-C3-C4 -77°; C2-C3-C4-O5 -62°; C3-C4-O5-H29 174°; O1-C2-C6-S7 -101°; C2-C6-S7-C8 72°, 7.6
- 3: O1-C2-C3-C4 -8°; C2-C3-C4-O5 65°; C3-C4-O5-H29 -66°; O1-C2-C6-S7 -25°; C2-C6-S7-C8 88°; hydrogen bond O5-H···O1 2.16 Å, 16.6
- 4: O1-C2-C3-C4 0°; C2-C3-C4-O5 -60°; C3-C4-O5-H29 72°; O1-C2-C6-S7 115°; C2-C6-S7-C8 -60°; hydrogen bond O5-H···O1 2.17 Å, 17.7
- 5: O1-C2-C3-C4 11°; C2-C3-C4-O5 -65°; C3-C4-O5-H29 64°; O1-C2-C6-S7 8°; C2-C6-S7-C8 61°; hydrogen bond O5-H···O1 2.15 Å, 18.1

O=C(CCO)CS[C@H]1[C@@H](Br)[C@H]2C[C@@H](OCc3ccco3)NCC[C@H]21

- 1: O1-C2-C3-C4 1°; C2-C3-C4-O5 61°; C3-C4-O5-H29 -67°; O1-C2-C6-S7 -98°; C2-C6-S7-C8 63°; hydrogen bond O5-H···O1 2.16 Å, 0.0
- 2: O1-C2-C3-C4 0°; C2-C3-C4-O5 62°; C3-C4-O5-H29 -68°; O1-C2-C6-S7 -96°; C2-C6-S7-C8 65°; hydrogen bond O5-H···O1 2.17 Å, 14.5
- 3: O1-C2-C3-C4 73°; C2-C3-C4-O5 64°; C3-C4-O5-H29 -173°; O1-C2-C6-S7 -4°; C2-C6-S7-C8 64°, 15.8
- 4: O1-C2-C3-C4 10°; C2-C3-C4-O5 175°; C3-C4-O5-H29 174°; O1-C2-C6-S7 -105°; C2-C6-S7-C8 -158°, 18.1
- 5: O1-C2-C3-C4 -5°; C2-C3-C4-O5 64°; C3-C4-O5-H29 -67°; O1-C2-C6-S7 -111°; C2-C6-S7-C8 -162°; hydrogen bond O5-H···O1 2.18 Å, 29.3

C[S@](=O)c1ccc(Oc2ccccc2)s1

- 1: C1-S2-C4-C5 116°; C6-C7-O8-C9 109°; C7-O8-C9-C10 -13°, 0.0
- 2: C1-S2-C4-C5 117°; C6-C7-O8-C9 120°; C7-O8-C9-C10 -20°, 0.2
- 3: C1-S2-C4-C5 -128°; C6-C7-O8-C9 -145°; C7-O8-C9-C10 42°, 0.2
- 4: C1-S2-C4-C5 -116°; C6-C7-O8-C9 -11°; C7-O8-C9-C10 -70°, 1.5
- 5: C1-S2-C4-C5 116°; C6-C7-O8-C9 -11°; C7-O8-C9-C10 112°, 3.6

CCC[C@H](C)[P@](CC(=O)OC)c1ccc2[nH]cnc2c1

- 1: C1-C2-C3-C4 177°; C2-C3-C4-C5 68°; C3-C4-P6-C7 -61°; C4-P6-C7-C8 89°; P6-C7-C8-O9 -111°, 0.0
- 2: C1-C2-C3-C4 -58°; C2-C3-C4-C5 -57°; C3-C4-P6-C7 -67°; C4-P6-C7-C8 -155°; P6-C7-C8-O9 -67°, 1.0
- 3: C1-C2-C3-C4 -58°; C2-C3-C4-C5 -59°; C3-C4-P6-C7 179°; C4-P6-C7-C8 74°; P6-C7-C8-O9 -80°, 2.0
- 4: C1-C2-C3-C4 -61°; C2-C3-C4-C5 -66°; C3-C4-P6-C7 48°; C4-P6-C7-C8 171°; P6-C7-C8-O9 -76°, 7.0
- 5: C1-C2-C3-C4 98°; C2-C3-C4-C5 -58°; C3-C4-P6-C7 -68°; C4-P6-C7-C8 -149°; P6-C7-C8-O9 117°, 8.4

CCC[C@H](C)[P@@](CC(=O)OC)c1ccc2[nH]cnc2c1

- 1: C1-C2-C3-C4 180°; C2-C3-C4-C5 -75°; C3-C4-P6-C7 -174°; C4-P6-C7-C8 58°; P6-C7-C8-O9 -76°, 0.0
- 2: C1-C2-C3-C4 -61°; C2-C3-C4-C5 -68°; C3-C4-P6-C7 -173°; C4-P6-C7-C8 56°; P6-C7-C8-O9 -75°, 0.2
- 3: C1-C2-C3-C4 -175°; C2-C3-C4-C5 -65°; C3-C4-P6-C7 -170°; C4-P6-C7-C8 150°; P6-C7-C8-O9 -117°, 8.2
- 4: C1-C2-C3-C4 -59°; C2-C3-C4-C5 -60°; C3-C4-P6-C7 -169°; C4-P6-C7-C8 152°; P6-C7-C8-O9 -116°, 8.9
- 5: C1-C2-C3-C4 -177°; C2-C3-C4-C5 -66°; C3-C4-P6-C7 -165°; C4-P6-C7-C8 -81°; P6-C7-C8-O9 -57°, 14.7

c1ncc(O[C@H]2CC[C@@H]3CC[C@H]3C2)nn1

- 1: C3-C4-O5-C6 -180°; C4-O5-C6-C7 82°; O5 on C6 equatorial; C10 on C9 equatorial; C11 on C12 equatorial, 0.0
- 2: C3-C4-O5-C6 178°; C4-O5-C6-C7 156°; O5 on C6 equatorial; C10 on C9 equatorial; C11 on C12 equatorial, 0.0
- 3: C3-C4-O5-C6 -179°; C4-O5-C6-C7 -68°; O5 on C6 equatorial; C10 on C9 equatorial; C11 on C12 equatorial, 11.1
- 4: C3-C4-O5-C6 -179°; C4-O5-C6-C7 159°, 16.3
- 5: C3-C4-O5-C6 -179°; C4-O5-C6-C7 78°, 17.3